# Conformers (calculated, isolated molecules, atoms numbered as in the SMILES, hydrogens last, ±0.4 kJ/mol)

## N#Cc1oc(N)cc1CN

conformer: shape, energy above the lowest (kJ/mol)
- 1: O4-C5-N6-H11 -31°; C7-C8-C9-N10 47°; C8-C9-N10-H16 -175°, 0.00
- 2: O4-C5-N6-H11 -30°; C7-C8-C9-N10 70°; C8-C9-N10-H16 59°, 2.05
- 3: O4-C5-N6-H11 -159°; C7-C8-C9-N10 65°; C8-C9-N10-H16 -62°, 7.92

## O=CN(O)[C@@H]1[C@@H](/C=C/B(O)O)CC[C@@]1(Br)C(=O)n1ncnn1

- 1: O1-C2-N3-O4 178°; C2-N3-O4-H24 -99°; C2-N3-C5-C6 -154°; C5-C6-C7-C8 -119°; C7-C8-B9-O10 3°, 0.00
- 2: O1-C2-N3-O4 -165°; C2-N3-O4-H24 -119°; C2-N3-C5-C6 -88°; C5-C6-C7-C8 -106°; C7-C8-B9-O10 136°; hydrogen bond O4-H···N22 2.03 Å; hydrogen bond O11-H···O1 2.22 Å, 1.23
- 3: O1-C2-N3-O4 167°; C2-N3-O4-H24 130°; C2-N3-C5-C6 17°; C5-C6-C7-C8 62°; C7-C8-B9-O10 -173°; hydrogen bond O4-H···O17 1.97 Å, 13.61
- 4: O1-C2-N3-O4 170°; C2-N3-O4-H24 125°; C2-N3-C5-C6 24°; C5-C6-C7-C8 -114°; C7-C8-B9-O10 -158°; hydrogen bond O4-H···O17 1.98 Å, 15.97
- 5: O1-C2-N3-O4 170°; C2-N3-O4-H24 126°; C2-N3-C5-C6 24°; C5-C6-C7-C8 -115°; C7-C8-B9-O10 -19°; hydrogen bond O4-H···O17 2.01 Å, 17.71

## O=CN(O)[C@@H]1[C@@H](/C=C/B(O)O)CC[C@]1(Br)C(=O)n1ncnn1

- 1: O1-C2-N3-O4 177°; C2-N3-O4-H24 112°; C2-N3-C5-C6 56°; C5-C6-C7-C8 -117°; C7-C8-B9-O10 -179°; hydrogen bond O4-H···N19 2.03 Å, 0.00
- 2: O1-C2-N3-O4 -162°; C2-N3-O4-H24 80°; C2-N3-C5-C6 69°; C5-C6-C7-C8 -117°; C7-C8-B9-O10 0°; hydrogen bond O4-H···O17 2.03 Å, 10.08
- 3: O1-C2-N3-O4 -163°; C2-N3-O4-H24 80°; C2-N3-C5-C6 68°; C5-C6-C7-C8 -117°; C7-C8-B9-O10 1°; hydrogen bond O4-H···O17 2.03 Å, 11.79
- 4: O1-C2-N3-O4 -162°; C2-N3-O4-H24 79°; C2-N3-C5-C6 69°; C5-C6-C7-C8 -12°; C7-C8-B9-O10 1°; hydrogen bond O4-H···O17 2.04 Å, 15.10
- 5: O1-C2-N3-O4 174°; C2-N3-O4-H24 100°; C2-N3-C5-C6 -118°; C5-C6-C7-C8 -115°; C7-C8-B9-O10 4°, 20.48

## O=CN(O)[C@@H]1[C@@H](/C=C\B(O)O)CC[C@@]1(Br)C(=O)n1ncnn1

- 1: O1-C2-N3-O4 -6°; C2-N3-O4-H24 2°; C2-N3-C5-C6 -145°; C5-C6-C7-C8 -133°; C7-C8-B9-O10 166°; hydrogen bond O4-H···O1 1.94 Å, 0.00
- 2: O1-C2-N3-O4 166°; C2-N3-O4-H24 121°; C2-N3-C5-C6 -161°; C5-C6-C7-C8 -111°; C7-C8-B9-O10 22°; hydrogen bond O4-H···O10 1.85 Å, 12.05
- 3: O1-C2-N3-O4 -171°; C2-N3-O4-H24 -104°; C2-N3-C5-C6 -106°; C5-C6-C7-C8 -79°; C7-C8-B9-O10 167°, 14.89
- 4: O1-C2-N3-O4 -178°; C2-N3-O4-H24 110°; C2-N3-C5-C6 55°; C5-C6-C7-C8 -117°; C7-C8-B9-O10 172°; hydrogen bond O4-H···N22 2.15 Å, 16.55
- 5: O1-C2-N3-O4 178°; C2-N3-O4-H24 -95°; C2-N3-C5-C6 32°; C5-C6-C7-C8 -46°; C7-C8-B9-O10 129°; hydrogen bond O4-H···O11 2.17 Å, 22.88

## O=C(CCF)SCO

- 1: O1-C2-C3-C4 39°; C2-C3-C4-F5 69°; O1-C2-S6-C7 4°; C2-S6-C7-O8 -67°; S6-C7-O8-H15 70°; hydrogen bond O8-H···O1 2.15 Å, 0.00
- 2: O1-C2-C3-C4 5°; C2-C3-C4-F5 -180°; O1-C2-S6-C7 4°; C2-S6-C7-O8 -67°; S6-C7-O8-H15 71°; hydrogen bond O8-H···O1 2.16 Å, 1.72
- 3: O1-C2-C3-C4 120°; C2-C3-C4-F5 -61°; O1-C2-S6-C7 -5°; C2-S6-C7-O8 67°; S6-C7-O8-H15 -71°; hydrogen bond O8-H···O1 2.14 Å, 3.76
- 4: O1-C2-C3-C4 109°; C2-C3-C4-F5 -61°; O1-C2-S6-C7 1°; C2-S6-C7-O8 -67°; S6-C7-O8-H15 71°; hydrogen bond O8-H···O1 2.18 Å, 4.85

## NC(=O)[C@@H](CO)c1ccccc1

- 1: H13-N1-C2-O3 -6°; N1-C2-C4-C5 -173°; C2-C4-C5-O6 -62°; C4-C5-O6-H18 63°; C2-C4-C7-C8 -57°; hydrogen bond O6-H···O3 2.03 Å, 0.00
- 2: H13-N1-C2-O3 -8°; N1-C2-C4-C5 -172°; C2-C4-C5-O6 56°; C4-C5-O6-H18 -69°; C2-C4-C7-C8 118°; hydrogen bond O6-H···O3 2.11 Å, 3.69
- 3: H13-N1-C2-O3 0°; N1-C2-C4-C5 -30°; C2-C4-C5-O6 68°; C4-C5-O6-H18 61°; C2-C4-C7-C8 147°; hydrogen bond N1-H···O6 2.03 Å, 9.81
- 4: H13-N1-C2-O3 -165°; N1-C2-C4-C5 173°; C2-C4-C5-O6 -174°; C4-C5-O6-H18 -63°; C2-C4-C7-C8 -52°, 12.12